**Bonds broken and formed, computed (isolated molecules, 298.15 K, bond dissociation enthalpies in kcal/mol, machine-learned potential, ±0.6 kcal/mol)**

CC(C)CNC(=O)OCC(C)C + ClCl (chlorine) → CC(C)COC(=O)NC(Cl)C(C)C + Cl (hydrogen chloride): ΔH -31.6 kcal/mol
  broken: C-H in CC(C)CNC(=O)OCC(C)C 94.7, Cl-Cl in ClCl (chlorine) 57.8
  formed: C-Cl in CC(C)COC(=O)NC(Cl)C(C)C 81.1, H-Cl in Cl (hydrogen chloride) 103.0